# Reaction enthalpies from bond strengths, calculated (isolated molecules, 298.15 K, bond dissociation enthalpies in kJ/mol, ±2 kJ/mol)

C=CCNC(=O)CNC(C)=O + hydrogen fluoride (F) → CC(=O)NF + C=CCNC(C)=O; broken N-C in C=CCNC(=O)CNC(C)=O 394, F-H in hydrogen fluoride (F) 570; formed N-F in CC(=O)NF 301, C-H in C=CCNC(C)=O 412; ΔH 964 - 713 = 251 kJ/mol

CCc1cc(CO)no1 + hydrogen sulfide (S) → OCS + CCc1ccno1; broken C-C in CCc1cc(CO)no1 436, S-H in hydrogen sulfide (S) 380; formed C-S in OCS 305, C-H in CCc1ccno1 487; ΔH 816 - 792 = 24 kJ/mol